Calculated bond lengths and angles of C[C@@H]1CCC[C@@H]2[C@H](CN)[C@@H]3CNC[C@H]3[C@H]2C1 (gas phase, atoms numbered as in the SMILES, hydrogens last)

{"bond": "C1-C2", "length_angstrom": 1.525}
{"bond": "C2-C3", "length_angstrom": 1.536}
{"bond": "C3-C4", "length_angstrom": 1.532}
{"bond": "C4-C5", "length_angstrom": 1.529}
{"bond": "C5-C6", "length_angstrom": 1.521}
{"bond": "C6-C7", "length_angstrom": 1.557}
{"bond": "C7-C8", "length_angstrom": 1.523}
{"bond": "C8-N9", "length_angstrom": 1.465}
{"bond": "C7-C10", "length_angstrom": 1.531}
{"bond": "C10-C11", "length_angstrom": 1.518}
{"bond": "C11-N12", "length_angstrom": 1.487}
{"bond": "N12-C13", "length_angstrom": 1.490}
{"bond": "C13-C14", "length_angstrom": 1.518}
{"bond": "C14-C15", "length_angstrom": 1.535}
{"bond": "C15-C16", "length_angstrom": 1.522}
{"bond": "C16-C2", "length_angstrom": 1.538}
{"bond": "C15-C6", "length_angstrom": 1.559}
{"bond": "C14-C10", "length_angstrom": 1.521}

{"angle": "C1-C2-C3", "value_degrees": 110.8}
{"angle": "C1-C2-C16", "value_degrees": 109.1}
{"angle": "C3-C2-C16", "value_degrees": 114.4}
{"angle": "C2-C3-C4", "value_degrees": 114.6}
{"angle": "C3-C4-C5", "value_degrees": 117.0}
{"angle": "C4-C5-C6", "value_degrees": 113.2}
{"angle": "C5-C6-C7", "value_degrees": 117.0}
{"angle": "C5-C6-C15", "value_degrees": 112.0}
{"angle": "C7-C6-C15", "value_degrees": 107.3}
{"angle": "C6-C7-C8", "value_degrees": 115.0}
{"angle": "C6-C7-C10", "value_degrees": 98.9}
{"angle": "C8-C7-C10", "value_degrees": 115.1}
{"angle": "C7-C8-N9", "value_degrees": 110.2}
{"angle": "C7-C10-C11", "value_degrees": 130.2}